Enthalpies of isomers, computed (isolated molecules, 298.15 K, machine-learned potential, ±1.5 kJ/mol)

C8H12S2

| isomer | relative enthalpy (kJ/mol) |
| --- | --- |
| CS[C@@H]1C=C[C@@H](SC)C=C1 | 0 |
| CS\C=C/C=C/C=C\SC | 61 |
| C=C[C@H](S/C=C\S)C1CC1 | 120 |

C13H23NO2

| isomer | relative enthalpy (kJ/mol) |
| --- | --- |
| C=C[C@H](OC(C)C)N1CCC[C@@H](C(C)=O)C1 | 0 |
| C=C[C@H](OC(C)C)N1CCC[C@H](C(C)=O)C1 | 4 |

C5H6ClN3O

| isomer | relative enthalpy (kJ/mol) |
| --- | --- |
| CC(=O)Nc1nc(Cl)c[nH]1 | 0 |
| CC(=O)Nc1c[nH]c(Cl)n1 | 16 |
| CC(=O)Nc1cc(Cl)n[nH]1 | 68 |
| CC(=O)Nc1cc(Cl)[nH]n1 | 72 |
| NNc1cc(O)cnc1Cl | 165 |

C12H13NO3

| isomer | relative enthalpy (kJ/mol) |
| --- | --- |
| Cc1ccc([C@H]2C(=O)OC[C@@H]2C(N)=O)cc1 | 0 |
| Cc1ccc([C@H]2C(=O)OC[C@H]2C(N)=O)cc1 | 9 |